Tautomeric equilibria (calculated, gas phase, 298.15 K, ±2 kJ/mol)

tautomer A: tautomer B, ΔH (A to B) (kJ/mol), ΔG (A to B) (kJ/mol)
CC(=O)Nc1cc(S)cc(Br)c1: CC(=O)N=C1C=C(S)CC(Br)=C1, 112.6, 112.5
CC(=O)Nc1cc(S)cc(Br)c1: C=C(O)N=C1C=C(Br)C=C(S)C1, 192.8, 196.4
CC(=O)Nc1cc(S)cc(Br)c1: C=C(O)NC1=CC(=S)CC(Br)=C1, 181.1, 184.0
CC(=O)Nc1cc(S)cc(Br)c1: C=C(O)N=C1CC(=S)C=C(Br)C1, 200.2, 205.2
CC(=O)Nc1cc(S)cc(CN)c1: CC(O)=NC1=CC(CN)=CC(=S)C1, 130.9, 133.6
CC(=O)Nc1cc(S)cc(CN)c1: CC(=O)N=C1C=C(CN)CC(=S)C1, 131.9, 133.1
CC(=O)Nc1cc(S)cc(CN)c1: CC(=O)N=C1C=C(CN)C=C(S)C1, 120.2, 118.5
CC(=O)Nc1cc(S)cc(CN)c1: CC(=O)NC1=CC(=S)CC(CN)=C1, 88.0, 88.7
CC(=O)Nc1cc([N+](=O)[O-])cc(C(C)(C)C)c1: CC(O)=Nc1cc([N+](=O)[O-])cc(C(C)(C)C)c1, 42.2, 44.3
CC(=O)Nc1cc([N+](=O)[O-])cc(C(C)(C)C)c1: C=C(O)Nc1cc([N+](=O)[O-])cc(C(C)(C)C)c1, 102.1, 104.6
CC(=O)Oc1cc(C#N)cc(S(C)(=O)=O)c1: C=C(O)Oc1cc(C#N)cc(S(C)(=O)=O)c1, 107.1, 110.0